# Calculated geometry (gas phase, Å, at the energy minimum)

23
C7H13N3
C -0.2957 2.7910 -1.5463
C -0.2812 0.3617 -2.2185
C 1.4180 -1.3792 1.7528
H -1.2064 0.6878 -2.6862
H -0.7786 -0.0488 2.4206
C -0.5147 -0.7890 -1.2350
H -1.1020 -1.7861 2.5476
H 0.9218 1.3826 0.7696
C 0.3360 1.4907 -1.3439
H 0.4156 0.0824 -3.0037
H 1.6814 -0.4148 2.2100
N 0.1843 -1.3210 0.9916
H 2.2246 -1.6906 1.0956
H 1.3012 -2.1108 2.5510
H -1.5675 -0.8147 -0.9238
C 0.1778 0.9748 0.0887
N -0.8128 3.8138 -1.7025
H -1.8450 -0.8568 1.2499
H -0.2518 -1.7649 -1.6329
H 1.3955 1.5924 -1.5692
C -0.9417 -0.9701 1.8460
N 0.3653 -0.4579 -0.1220
H -0.8240 1.2273 0.4605
SMILES: CN(C)N1CC[C@@H](C#N)C1